Enthalpies of isomers of C5H10N2O (computed, isolated molecules, 298.15 K, from a machine-learned potential, ±0.18 kcal/mol)

isomer          enthalpy above the lowest of these (kcal/mol)
NC/C=C/C(=O)CN  0.0
NC/C=C\C(=O)CN  2.0